## Computed conformers of CC#C[C@H](CO)CC(=O)O (isolated molecules, atoms numbered as in the SMILES, hydrogens last, from a machine-learned potential, ±0.1 kcal/mol)

| conformer | shape | energy above the lowest (kcal/mol) |
| --- | --- | --- |
| 1 | C3-C4-C5-O6 -60°; C4-C5-O6-H17 59°; C3-C4-C7-C8 -167°; C4-C7-C8-O9 10°; C7-C8-O10-H20 -179° | 0.00 |
| 2 | C3-C4-C5-O6 177°; C4-C5-O6-H17 -72°; C3-C4-C7-C8 -72°; C4-C7-C8-O9 -29°; C7-C8-O10-H20 178° | 1.56 |